## Computed enthalpies of isomers of C12H16ClN (gas phase, 298.15 K, ±1 kJ/mol)

{"isomer": "CN(/C=C/CCl)CCc1ccccc1", "relative_enthalpy_kj_per_mol": 0.0}
{"isomer": "CN(/C=C\\CCl)CCc1ccccc1", "relative_enthalpy_kj_per_mol": 15.2}